Calculated positions (Å), a molecule relaxed and distorted. Atoms in the order of the SMILES, hydrogens last

CSCC(=O)OC(=O)CC(F)(F)F

26.2 kcal/mol higher:
atom x y z
C1 -0.733 2.442 0.472
S2 -1.476 1.264 -0.528
C3 -2.071 0.075 0.781
C4 -0.953 -0.425 1.661
O5 -0.878 -0.414 2.842
O6 0.197 -0.838 1.034
C7 0.260 -1.535 -0.020
O8 -0.806 -2.081 -0.555
C9 1.556 -1.627 -0.789
C10 1.883 -0.386 -1.557
F11 3.107 -0.617 -2.148
F12 2.036 0.677 -0.784
F13 0.989 -0.157 -2.584
H14 -1.426 2.874 1.184
H15 0.146 2.061 0.965
H16 -0.409 3.176 -0.167
H17 -2.535 -0.769 0.322
H18 -2.764 0.603 1.497
H19 2.302 -1.764 -0.028
H20 1.626 -2.460 -1.483

Relaxed:
atom x y z
C1 -0.731 2.435 0.467
S2 -1.547 1.174 -0.528
C3 -2.069 0.067 0.792
C4 -0.932 -0.420 1.652
O5 -0.915 -0.376 2.841
O6 0.238 -0.836 1.006
C7 0.190 -1.557 -0.146
O8 -0.780 -2.120 -0.559
C9 1.561 -1.626 -0.772
C10 1.925 -0.390 -1.561
F11 3.150 -0.532 -2.078
F12 1.937 0.711 -0.807
F13 1.085 -0.181 -2.572
H14 -1.419 2.856 1.198
H15 0.149 2.031 0.965
H16 -0.418 3.216 -0.220
H17 -2.546 -0.782 0.307
H18 -2.775 0.552 1.462
H19 2.313 -1.750 0.004
H20 1.584 -2.470 -1.454